Effects of one substituent, computed (isolated molecules, 298.15 K, machine-learned potential, ±2 kJ/mol):

**Bond dissociation enthalpy**

{"substituent": "methylsulfonyl", "molecule": "CS(=O)(=O)CC(O)CC=O", "product": "CS(=O)(=O)C[CH]O + [CH2]C=O", "bond_dissociation_enthalpy_kj_per_mol": 328}
{"substituent": "dimethylamino", "molecule": "CN(C)CC(O)CC=O", "product": "CN(C)C[CH]O + [CH2]C=O", "bond_dissociation_enthalpy_kj_per_mol": 329}
{"substituent": "acetamido", "molecule": "CC(=O)NCC(O)CC=O", "product": "CC(=O)NC[CH]O + [CH2]C=O", "bond_dissociation_enthalpy_kj_per_mol": 333}
{"substituent": "fluoro", "molecule": "O=CCC(O)CF", "product": "[CH2]C=O + O[CH]CF", "bond_dissociation_enthalpy_kj_per_mol": 338}
{"substituent": "H", "molecule": "CC(O)CC=O", "product": "C[CH]O + [CH2]C=O", "bond_dissociation_enthalpy_kj_per_mol": 342}
{"substituent": "benzyl", "molecule": "O=CCC(O)CCc1ccccc1", "product": "[CH2]C=O + O[CH]CCc1ccccc1", "bond_dissociation_enthalpy_kj_per_mol": 343}
{"substituent": "ethynyl", "molecule": "C#CCC(O)CC=O", "product": "C#CC[CH]O + [CH2]C=O", "bond_dissociation_enthalpy_kj_per_mol": 344}

**Deprotonation enthalpy**

{"substituent": "methylsulfonyl", "molecule": "CS(=O)(=O)CNC(=O)OCS(C)(=O)=O", "product": "CS(=O)(=O)[CH-]OC(=O)NCS(C)(=O)=O", "deprotonation_enthalpy_kj_per_mol": 1488}
{"substituent": "acetoxy", "molecule": "CC(=O)OCNC(=O)OCS(C)(=O)=O", "product": "CC(=O)OCNC(=O)O[CH-]S(C)(=O)=O", "deprotonation_enthalpy_kj_per_mol": 1510}
{"substituent": "H", "molecule": "CNC(=O)OCS(C)(=O)=O", "product": "CNC(=O)O[CH-]S(C)(=O)=O", "deprotonation_enthalpy_kj_per_mol": 1516}
{"substituent": "benzyl", "molecule": "CS(=O)(=O)COC(=O)NCCc1ccccc1", "product": "CS(=O)(=O)[CH-]OC(=O)NCCc1ccccc1", "deprotonation_enthalpy_kj_per_mol": 1517}
{"substituent": "ethynyl", "molecule": "C#CCNC(=O)OCS(C)(=O)=O", "product": "C#CCNC(=O)O[CH-]S(C)(=O)=O", "deprotonation_enthalpy_kj_per_mol": 1522}
{"substituent": "phenyl", "molecule": "CS(=O)(=O)COC(=O)NCc1ccccc1", "product": "CS(=O)(=O)[CH-]OC(=O)NCc1ccccc1", "deprotonation_enthalpy_kj_per_mol": 1525}
{"substituent": "vinyl", "molecule": "C=CCNC(=O)OCS(C)(=O)=O", "product": "C=CCNC(=O)O[CH-]S(C)(=O)=O", "deprotonation_enthalpy_kj_per_mol": 1526}
{"substituent": "tert-butyl", "molecule": "CC(C)(C)CNC(=O)OCS(C)(=O)=O", "product": "CC(C)(C)CNC(=O)O[CH-]S(C)(=O)=O", "deprotonation_enthalpy_kj_per_mol": 1528}

**Hydration of the carbonyl group with O**

{"substituent": "trifluoromethyl", "molecule": "CC(=O)C(F)(F)F", "product": "CC(O)(O)C(F)(F)F", "reaction_enthalpy_kj_per_mol": -44}
{"substituent": "aminomethyl", "molecule": "CC(=O)CN", "product": "CC(O)(O)CN", "reaction_enthalpy_kj_per_mol": -36}
{"substituent": "acetyl", "molecule": "CC(=O)C(C)=O", "product": "CC(=O)C(C)(O)O", "reaction_enthalpy_kj_per_mol": -33}
{"substituent": "dimethylphosphino", "molecule": "CC(=O)P(C)C", "product": "CP(C)C(C)(O)O", "reaction_enthalpy_kj_per_mol": -25}
{"substituent": "dihydroxyboryl", "molecule": "CC(=O)B(O)O", "product": "CC(O)(O)B(O)O", "reaction_enthalpy_kj_per_mol": -18}
{"substituent": "4-cyanophenyl", "molecule": "CC(=O)c1ccc(C#N)cc1", "product": "CC(O)(O)c1ccc(C#N)cc1", "reaction_enthalpy_kj_per_mol": -17}
{"substituent": "4-methoxyphenyl", "molecule": "COc1ccc(C(C)=O)cc1", "product": "COc1ccc(C(C)(O)O)cc1", "reaction_enthalpy_kj_per_mol": -9}
{"substituent": "2-furyl", "molecule": "CC(=O)c1ccco1 (2-acetylfuran)", "product": "CC(O)(O)c1ccco1", "reaction_enthalpy_kj_per_mol": -6}